Distorted molecules: computed positions (Å) and forces (eV/Å, ±0.009); atoms in the order of the SMILES, hydrogens last

**COC(=O)[C@@H]1O[C@@H]1c1ccc(C)cc1**

Energy above the relaxed shape: 0.54 eV

atom x y z Fx Fy Fz
C1 -3.79 0.03 1.10 2.48 0.76 1.56
O2 -3.20 -0.61 -0.02 -0.76 0.10 -0.75
C3 -2.16 -1.41 0.26 -1.47 1.31 -3.64
O4 -1.77 -1.55 1.34 2.02 -1.17 4.00
C5 -1.65 -1.97 -1.03 -0.73 -0.54 -0.56
O6 -0.53 -2.82 -0.91 -0.15 -1.36 0.22
C7 -0.32 -1.63 -1.58 0.70 1.41 1.80
C8 0.63 -0.66 -0.93 -0.31 1.19 0.82
C9 0.95 0.55 -1.60 -0.88 -1.46 -0.89
C10 1.75 1.48 -1.02 1.25 0.10 1.56
C11 2.30 1.29 0.28 -0.53 0.21 -1.09
C12 3.16 2.32 0.92 -0.58 0.78 0.46
C13 1.97 0.13 0.95 -0.64 -0.46 0.85
C14 1.08 -0.79 0.39 -0.07 -1.36 -1.09
H15 -4.11 -0.68 1.86 -0.17 -0.30 -0.02
H16 -3.01 0.70 1.61 -0.99 -0.93 -0.69
H17 -4.56 0.64 0.77 -1.21 0.64 -0.67
H18 -2.45 -2.30 -1.74 0.78 0.31 0.71
H19 -0.20 -1.70 -2.61 0.04 -0.19 -1.71
H20 0.56 0.68 -2.61 0.23 0.13 0.34
H21 2.08 2.35 -1.54 -0.11 0.59 -0.42
H22 4.07 1.84 1.28 0.13 0.16 0.28
H23 2.60 2.82 1.77 0.84 -0.56 -0.88
H24 3.44 3.09 0.19 -0.02 -0.10 0.26
H25 2.31 -0.08 1.97 0.10 0.27 -0.46
H26 0.83 -1.71 0.91 0.05 0.47 -0.01

Bond to hydrogen, length, relaxed length, force on H away from its neighbour:
C1–H15 1.09 1.09 0.23
C1–H16 1.15 1.09 -1.52
C1–H17 1.04 1.08 1.49
C5–H18 1.12 1.08 -1.10
C7–H19 1.04 1.09 1.71
C9–H20 1.09 1.08 -0.38
C10–H21 1.07 1.08 0.65
C12–H22 1.09 1.09 0.13
C12–H23 1.13 1.10 -1.32
C12–H24 1.10 1.09 -0.25
C13–H25 1.10 1.09 -0.45
C14–H26 1.09 1.09 -0.41

**O=[N+]([O-])c1cc(Oc2ccccc2)[nH]n1**

Energy above the relaxed shape: 0.62 eV

atom x y z Fx Fy Fz
O1 -2.24 4.46 1.41 -0.53 1.04 0.27
N2 -1.35 3.79 0.96 -1.02 -3.38 0.43
O3 -0.30 4.13 0.50 1.52 1.04 -0.68
C4 -1.57 2.28 0.98 0.58 3.86 -0.14
C5 -0.70 1.35 0.50 3.81 -0.15 -1.72
C6 -1.32 0.20 0.72 -2.19 -3.14 0.67
O7 -1.03 -1.14 0.51 -1.13 1.83 0.80
C8 0.15 -1.33 -0.13 1.16 -1.01 0.01
C9 0.23 -1.17 -1.49 0.33 0.64 -2.03
C10 1.43 -1.44 -2.17 0.01 -0.05 2.06
C11 2.52 -1.91 -1.41 0.39 -0.21 -2.17
C12 2.44 -2.18 -0.09 -2.35 0.87 1.94
C13 1.22 -1.84 0.58 0.71 -0.57 0.62
N14 -2.54 0.47 1.30 2.10 1.23 -0.74
N15 -2.65 1.83 1.45 -3.01 -1.51 1.20
H16 0.28 1.48 0.04 -0.68 0.06 0.37
H17 -0.59 -0.76 -2.06 0.02 -0.23 0.33
H18 1.51 -1.26 -3.21 0.04 0.06 -0.77
H19 3.45 -2.14 -1.92 -0.08 0.11 -0.09
H20 3.23 -2.57 0.50 0.63 -0.26 0.13
H21 1.07 -2.02 1.66 0.31 0.10 -0.78
H22 -3.27 -0.16 1.53 -0.61 -0.32 0.28

Bond to hydrogen, length, relaxed length, force on H away from its neighbour:
C5–H16 1.09 1.07 -0.76
C9–H17 1.08 1.08 -0.28
C10–H18 1.06 1.09 0.77
C11–H19 1.09 1.08 -0.05
C12–H20 1.06 1.08 0.64
C13–H21 1.11 1.08 -0.82
N14–H22 0.99 1.01 0.72